**Calculated reaction enthalpies from bond strengths (gas phase, 298.15 K, bond dissociation enthalpies in kJ/mol, ±3 kJ/mol)**

CN(C)c1ccc2cccc([N+](=O)[O-])c2c1 + C → Cc1ccc2cccc([N+](=O)[O-])c2c1 + CNC; broken C-N in CN(C)c1ccc2cccc([N+](=O)[O-])c2c1 404.1, C-H in C 438.0; formed C-C in Cc1ccc2cccc([N+](=O)[O-])c2c1 436.1, N-H in CNC 392.6; ΔH 842.1 - 828.7 = 13.4 kJ/mol